Isomers, calculated (isolated molecules, 298.15 K, from a machine-learned potential, ±1 kJ/mol)

C7H12O3S

isomer: enthalpy above the lowest of these (kJ/mol)
C=C[C@@H](C)O/C=C/S(C)(=O)=O: 0.0
C=C[C@@H](C)O/C=C\S(C)(=O)=O: 10.2

C9H18N2O

C=CCC/C(=N\CN(C)C)OC: 0.0
C=CCC/C(=N/CN(C)C)OC: 19.6

C13H21N3O4

COC(=O)[C@@H]1CCC[C@@H]([C@@H](CCO)Cc2nnon2)C1: 0.0
COC(=O)[C@@H]1CCC[C@H]([C@H](CCO)Cc2nnon2)C1: 5.0
COC(=O)[C@@H]1CCC[C@@H]([C@H](CCO)Cc2nnon2)C1: 7.7
COC(=O)[C@@H]1CCC[C@H]([C@@H](CCO)Cc2nnon2)C1: 10.7

C15H11NO2

N#Cc1ccc([C@@H](C=O)/C=C/c2ccco2)cc1: 0.0
N#Cc1ccc([C@@H](C=O)/C=C\c2ccco2)cc1: 1.9